**Geometry (computed, gas phase, Å, at the energy minimum)**

C[Si](C)(C)c1cncc2c(O)cc(CN)nc12, C12H17N3OSi

Rotational constants (GHz): 0.569, 0.341, 0.230

34
C12H17N3OSi
C -0.76 -2.84 1.46
H -0.65 2.90 -3.30
C 1.00 2.52 1.86
C -1.98 0.13 -2.24
H -0.63 -4.62 2.43
H 1.30 2.98 2.80
N 1.06 3.27 0.78
H 0.81 -3.93 2.17
H -2.66 0.96 -1.99
H -0.24 1.68 -4.50
H 1.97 -0.38 -2.72
H -2.13 -0.66 -1.52
C 0.01 2.06 -3.50
H -0.62 -3.12 0.41
H 0.68 -1.14 -3.64
H 0.86 -1.51 -1.92
H 0.06 -1.61 3.73
C 0.26 1.40 -0.56
C 0.59 1.17 1.84
C 0.53 0.36 3.00
C 0.11 -0.94 2.88
C -0.25 -1.42 1.61
N -0.21 -0.70 0.51
C 0.69 2.70 -0.39
C 0.94 -0.72 -2.67
Si -0.21 0.69 -2.24
H -1.84 -2.82 1.64
H 0.75 3.36 -1.25
O 0.91 0.92 4.17
H 0.82 0.27 4.87
H 1.03 2.43 -3.54
H -2.27 -0.24 -3.23
C 0.20 0.59 0.62
N -0.15 -3.74 2.43

NC[C@H]1CCN([N+](=O)[O-])C(=O)C1, C6H11N3O3

Rotational constants (GHz): 2.156, 0.538, 0.454

23
C6H11N3O3
C 0.49 -1.00 0.15
N 1.59 0.92 -2.85
H -1.85 0.10 -0.81
C 1.49 -0.35 -0.78
O 1.03 1.30 -3.84
O 2.80 0.83 -2.67
C -1.15 0.78 -0.31
C -0.41 0.04 0.79
H -1.30 -1.73 3.47
H -0.30 -0.46 3.50
H 1.04 -1.55 0.92
H 2.19 0.28 -0.23
O -0.42 2.43 -1.89
N -0.68 -1.18 2.90
H -2.11 0.19 2.08
C -1.39 -0.58 1.78
H -0.12 -1.72 -0.40
C -0.26 1.35 -1.39
H -1.73 1.62 0.08
H 0.22 0.75 1.33
H 2.07 -1.09 -1.32
H -1.95 -1.36 1.27
N 0.77 0.45 -1.79

CCN(C=O)Cc1ccc(OC)cc1, C11H15NO2

Rotational constants (GHz): 1.402, 0.339, 0.297

29
C11H15NO2
C 2.05 -1.12 1.33
H 3.31 -2.67 0.53
H -1.20 0.06 -3.00
H -1.23 3.18 -0.06
H 1.95 -0.59 0.38
C -1.24 1.74 -1.63
H -0.45 -2.18 1.02
H -0.79 1.50 1.72
O -1.48 2.74 -2.52
H -0.70 1.90 -4.25
O -0.12 -0.10 4.00
C -0.45 -1.17 1.44
H -0.76 -1.59 -1.24
C -1.11 0.39 -1.97
C -1.12 2.13 -0.30
H 1.88 -0.20 3.69
H -1.79 3.29 -4.42
C -1.61 2.37 -3.88
H -2.46 1.69 -4.02
H 2.48 -3.11 2.03
H -1.20 -1.13 2.23
H 1.60 -3.07 0.50
C 2.38 -2.58 1.08
C -0.86 -0.54 -0.97
C -0.74 -0.17 0.36
N 0.83 -0.93 2.09
H 2.86 -0.64 1.88
C -0.87 1.19 0.68
C 0.86 -0.38 3.33

C=C[C@H](OC(C)=N)[S@](C)=O, C6H11NO2S

Rotational constants (GHz): 1.551, 0.852, 0.702

21
C6H11NO2S
C 2.09 -1.59 -1.31
H -1.56 0.24 -1.57
C -2.32 0.40 -0.80
S -1.90 -0.57 0.65
N 1.17 -2.11 0.95
H 0.11 -0.34 1.83
C 1.28 -1.38 -0.07
C -0.29 1.63 1.09
O 0.60 -0.20 -0.17
O -2.74 -0.08 1.76
H -3.29 0.04 -1.15
C -0.22 0.16 0.92
H 1.75 -2.94 0.86
C 0.41 2.51 0.38
H 1.10 2.18 -0.39
H 2.65 -2.52 -1.25
H 0.32 3.57 0.56
H 2.78 -0.76 -1.45
H -0.98 1.95 1.86
H 1.43 -1.63 -2.18
H -2.39 1.45 -0.52